Conformers (computed, gas phase, atoms numbered as in the SMILES, hydrogens last, ±0.4 kJ/mol)

COc1ccc([C@H](O)Cc2cccs2)cc1:

| conformer | shape | energy above the lowest (kJ/mol) |
| --- | --- | --- |
| 1 | C1-O2-C3-C4 1°; C5-C6-C7-O8 -139°; C6-C7-O8-H23 52°; C6-C7-C9-C10 -60°; C7-C9-C10-C11 95° | 0.00 |
| 2 | C1-O2-C3-C4 -180°; C5-C6-C7-O8 -145°; C6-C7-O8-H23 52°; C6-C7-C9-C10 -61°; C7-C9-C10-C11 99° | 0.45 |
| 3 | C1-O2-C3-C4 0°; C5-C6-C7-O8 31°; C6-C7-O8-H23 -171°; C6-C7-C9-C10 179°; C7-C9-C10-C11 -93° | 0.55 |
| 4 | C1-O2-C3-C4 -179°; C5-C6-C7-O8 45°; C6-C7-O8-H23 48°; C6-C7-C9-C10 -64°; C7-C9-C10-C11 -84° | 1.00 |
| 5 | C1-O2-C3-C4 179°; C5-C6-C7-O8 -138°; C6-C7-O8-H23 50°; C6-C7-C9-C10 -61°; C7-C9-C10-C11 -86° | 1.38 |

C=C[C@H](CSC)OC(C)=O:

| conformer | shape | energy above the lowest (kJ/mol) |
| --- | --- | --- |
| 1 | C1-C2-C3-C4 -114°; C2-C3-C4-S5 -175°; C3-C4-S5-C6 -68°; C2-C3-O7-C8 -135°; C3-O7-C8-C9 -173° | 0.00 |
| 2 | C1-C2-C3-C4 -8°; C2-C3-C4-S5 -176°; C3-C4-S5-C6 -69°; C2-C3-O7-C8 -133°; C3-O7-C8-C9 -171° | 3.76 |
| 3 | C1-C2-C3-C4 -109°; C2-C3-C4-S5 78°; C3-C4-S5-C6 79°; C2-C3-O7-C8 -158°; C3-O7-C8-C9 180° | 4.12 |
| 4 | C1-C2-C3-C4 -115°; C2-C3-C4-S5 -57°; C3-C4-S5-C6 -81°; C2-C3-O7-C8 -156°; C3-O7-C8-C9 179° | 6.33 |
| 5 | C1-C2-C3-C4 -117°; C2-C3-C4-S5 68°; C3-C4-S5-C6 -90°; C2-C3-O7-C8 -155°; C3-O7-C8-C9 179° | 7.05 |

CC/C(O)=C/Cc1ccccc1:

| conformer | shape | energy above the lowest (kJ/mol) |
| --- | --- | --- |
| 1 | C1-C2-C3-O4 63°; C2-C3-O4-H18 -167°; C3-C5-C6-C7 -51°; C5-C6-C7-C8 -49° | 0.00 |
| 2 | C1-C2-C3-O4 -61°; C2-C3-O4-H18 -170°; C3-C5-C6-C7 -48°; C5-C6-C7-C8 127° | 0.43 |
| 3 | C1-C2-C3-O4 175°; C2-C3-O4-H18 170°; C3-C5-C6-C7 45°; C5-C6-C7-C8 -126° | 1.21 |
| 4 | C1-C2-C3-O4 64°; C2-C3-O4-H18 -177°; C3-C5-C6-C7 -98°; C5-C6-C7-C8 -143° | 2.59 |

CSC[C@H](C#N)C=O:

| conformer | shape | energy above the lowest (kJ/mol) |
| --- | --- | --- |
| 1 | C1-S2-C3-C4 89°; S2-C3-C4-C5 -66°; C3-C4-C7-O8 -11° | 0.00 |
| 2 | C1-S2-C3-C4 -93°; S2-C3-C4-C5 59°; C3-C4-C7-O8 -28° | 0.09 |
| 3 | C1-S2-C3-C4 58°; S2-C3-C4-C5 169°; C3-C4-C7-O8 -125° | 0.82 |
| 4 | C1-S2-C3-C4 81°; S2-C3-C4-C5 -163°; C3-C4-C7-O8 6° | 2.93 |
| 5 | C1-S2-C3-C4 -180°; S2-C3-C4-C5 -67°; C3-C4-C7-O8 -12° | 4.05 |

O=C(N[C@@]12CCCC[C@H]1CCCC2)c1ccccc1:

| conformer | shape | energy above the lowest (kJ/mol) |
| --- | --- | --- |
| 1 | O1-C2-N3-C4 -1°; C2-N3-C4-C5 63°; O1-C2-C14-C15 -153°; N3 on C4 axial; C13 on C4 equatorial; C10 on C9 equatorial; N3 on C4 axial; C5 on C4 equatorial; C8 on C9 equatorial | 0.00 |
| 2 | O1-C2-N3-C4 -1°; C2-N3-C4-C5 63°; O1-C2-C14-C15 26° | 25.06 |
| 3 | O1-C2-N3-C4 1°; C2-N3-C4-C5 -72°; O1-C2-C14-C15 28°; N3 on C4 axial; C13 on C4 equatorial; C10 on C9 equatorial; N3 on C4 axial; C5 on C4 equatorial; C8 on C9 equatorial | 27.23 |
| 4 | O1-C2-N3-C4 -146°; C2-N3-C4-C5 34°; O1-C2-C14-C15 -120°; N3 on C4 axial; C13 on C4 equatorial; C10 on C9 equatorial; N3 on C4 axial; C5 on C4 equatorial; C8 on C9 equatorial | 29.67 |

O=C(N[C@@]12CCCC[C@@H]1CCCC2)c1ccccc1:

| conformer | shape | energy above the lowest (kJ/mol) |
| --- | --- | --- |
| 1 | O1-C2-N3-C4 3°; C2-N3-C4-C5 -179°; O1-C2-C14-C15 154°; N3 on C4 axial; C13 on C4 equatorial; C10 on C9 axial; N3 on C4 equatorial; C5 on C4 axial; C8 on C9 equatorial | 0.00 |
| 2 | O1-C2-N3-C4 -1°; C2-N3-C4-C5 61°; O1-C2-C14-C15 153° | 20.96 |
| 3 | O1-C2-N3-C4 -2°; C2-N3-C4-C5 62°; O1-C2-C14-C15 26° | 25.82 |
| 4 | O1-C2-N3-C4 -2°; C2-N3-C4-C5 -45°; O1-C2-C14-C15 152°; N3 on C4 axial; C13 on C4 equatorial; C10 on C9 axial; N3 on C4 equatorial; C5 on C4 axial; C8 on C9 equatorial | 28.10 |